## Bond dissociation enthalpies, computed (gas phase, 298.15 K, ±2 kJ/mol)

### Sc1cnc[nH]1

{"bond": "C-H", "radicals_formed": "Sc1[c]nc[nH]1 + [H] (hydrogen atom)", "bond_dissociation_enthalpy_kj_per_mol": 493.8}
{"bond": "C-H", "radicals_formed": "Sc1cn[c][nH]1 + [H] (hydrogen atom)", "bond_dissociation_enthalpy_kj_per_mol": 486.2}
{"bond": "C-S", "radicals_formed": "[SH] (sulfanyl radical) + [c]1cnc[nH]1", "bond_dissociation_enthalpy_kj_per_mol": 399.5}
{"bond": "N-H", "radicals_formed": "SC1=CN=C[N]1 + [H] (hydrogen atom)", "bond_dissociation_enthalpy_kj_per_mol": 371.8}
{"bond": "S-H", "radicals_formed": "[S]c1cnc[nH]1 + [H] (hydrogen atom)", "bond_dissociation_enthalpy_kj_per_mol": 305.0}

### c1ccc(-c2cnc[nH]2)cc1

{"bond": "C-C", "radicals_formed": "[c]1ccccc1 (phenyl radical) + [c]1cnc[nH]1", "bond_dissociation_enthalpy_kj_per_mol": 528.4}
{"bond": "C-H", "radicals_formed": "[c]1nc[nH]c1-c1ccccc1 + [H] (hydrogen atom)", "bond_dissociation_enthalpy_kj_per_mol": 489.8}
{"bond": "C-H", "radicals_formed": "[c]1ncc(-c2ccccc2)[nH]1 + [H] (hydrogen atom)", "bond_dissociation_enthalpy_kj_per_mol": 488.2}
{"bond": "C-H", "radicals_formed": "[c]1ccc(-c2cnc[nH]2)cc1 + [H] (hydrogen atom)", "bond_dissociation_enthalpy_kj_per_mol": 473.4}
{"bond": "C-H", "radicals_formed": "[c]1cccc(-c2cnc[nH]2)c1 + [H] (hydrogen atom)", "bond_dissociation_enthalpy_kj_per_mol": 471.7}
{"bond": "C-H", "radicals_formed": "[c]1ccccc1-c1cnc[nH]1 + [H] (hydrogen atom)", "bond_dissociation_enthalpy_kj_per_mol": 466.6}
{"bond": "N-H", "radicals_formed": "C1=NC=C(c2ccccc2)[N]1 + [H] (hydrogen atom)", "bond_dissociation_enthalpy_kj_per_mol": 374.2}

### c1ccc(Cc2cnc[nH]2)cc1

{"bond": "C-H", "radicals_formed": "[c]1nc[nH]c1Cc1ccccc1 + [H] (hydrogen atom)", "bond_dissociation_enthalpy_kj_per_mol": 491.6}
{"bond": "C-H", "radicals_formed": "[c]1ncc(Cc2ccccc2)[nH]1 + [H] (hydrogen atom)", "bond_dissociation_enthalpy_kj_per_mol": 487.3}
{"bond": "C-H", "radicals_formed": "[c]1ccc(Cc2cnc[nH]2)cc1 + [H] (hydrogen atom)", "bond_dissociation_enthalpy_kj_per_mol": 472.7}
{"bond": "C-H", "radicals_formed": "[c]1ccccc1Cc1cnc[nH]1 + [H] (hydrogen atom)", "bond_dissociation_enthalpy_kj_per_mol": 471.2}
{"bond": "C-H", "radicals_formed": "[c]1cccc(Cc2cnc[nH]2)c1 + [H] (hydrogen atom)", "bond_dissociation_enthalpy_kj_per_mol": 471.1}
{"bond": "C-C", "radicals_formed": "[CH2]c1ccccc1 (benzyl radical) + [c]1cnc[nH]1", "bond_dissociation_enthalpy_kj_per_mol": 416.6}
{"bond": "N-H", "radicals_formed": "C1=NC=C(Cc2ccccc2)[N]1 + [H] (hydrogen atom)", "bond_dissociation_enthalpy_kj_per_mol": 390.9}
{"bond": "C-C", "radicals_formed": "[c]1ccccc1 (phenyl radical) + [CH2]c1cnc[nH]1", "bond_dissociation_enthalpy_kj_per_mol": 375.0}
{"bond": "C-H", "radicals_formed": "[CH](c1ccccc1)c1cnc[nH]1 + [H] (hydrogen atom)", "bond_dissociation_enthalpy_kj_per_mol": 339.1}

### c1coc(-c2cnc[nH]2)c1

{"bond": "C-C", "radicals_formed": "[c]1ccco1 + [c]1cnc[nH]1", "bond_dissociation_enthalpy_kj_per_mol": 566.4}
{"bond": "C-H", "radicals_formed": "[c]1ccoc1-c1cnc[nH]1 + [H] (hydrogen atom)", "bond_dissociation_enthalpy_kj_per_mol": 504.1}
{"bond": "C-H", "radicals_formed": "[c]1ccc(-c2cnc[nH]2)o1 + [H] (hydrogen atom)", "bond_dissociation_enthalpy_kj_per_mol": 503.8}
{"bond": "C-H", "radicals_formed": "[c]1coc(-c2cnc[nH]2)c1 + [H] (hydrogen atom)", "bond_dissociation_enthalpy_kj_per_mol": 502.4}
{"bond": "C-H", "radicals_formed": "[c]1nc[nH]c1-c1ccco1 + [H] (hydrogen atom)", "bond_dissociation_enthalpy_kj_per_mol": 491.9}
{"bond": "C-H", "radicals_formed": "[c]1ncc(-c2ccco2)[nH]1 + [H] (hydrogen atom)", "bond_dissociation_enthalpy_kj_per_mol": 490.2}
{"bond": "N-H", "radicals_formed": "C1=NC=C(c2ccco2)[N]1 + [H] (hydrogen atom)", "bond_dissociation_enthalpy_kj_per_mol": 368.7}

### c1csc(-c2cnc[nH]2)c1

{"bond": "C-C", "radicals_formed": "[c]1cccs1 + [c]1cnc[nH]1", "bond_dissociation_enthalpy_kj_per_mol": 547.3}
{"bond": "C-H", "radicals_formed": "[c]1ccc(-c2cnc[nH]2)s1 + [H] (hydrogen atom)", "bond_dissociation_enthalpy_kj_per_mol": 493.8}
{"bond": "C-H", "radicals_formed": "[c]1nc[nH]c1-c1cccs1 + [H] (hydrogen atom)", "bond_dissociation_enthalpy_kj_per_mol": 491.5}
{"bond": "C-H", "radicals_formed": "[c]1ncc(-c2cccs2)[nH]1 + [H] (hydrogen atom)", "bond_dissociation_enthalpy_kj_per_mol": 489.0}
{"bond": "C-H", "radicals_formed": "[c]1csc(-c2cnc[nH]2)c1 + [H] (hydrogen atom)", "bond_dissociation_enthalpy_kj_per_mol": 483.8}
{"bond": "C-H", "radicals_formed": "[c]1ccsc1-c1cnc[nH]1 + [H] (hydrogen atom)", "bond_dissociation_enthalpy_kj_per_mol": 480.3}
{"bond": "N-H", "radicals_formed": "C1=NC=C(c2cccs2)[N]1 + [H] (hydrogen atom)", "bond_dissociation_enthalpy_kj_per_mol": 362.7}

### c1ncc(C2CCC2)[nH]1

{"bond": "C-H", "radicals_formed": "[c]1nc[nH]c1C1CCC1 + [H] (hydrogen atom)", "bond_dissociation_enthalpy_kj_per_mol": 491.3}
{"bond": "C-H", "radicals_formed": "[c]1ncc(C2CCC2)[nH]1 + [H] (hydrogen atom)", "bond_dissociation_enthalpy_kj_per_mol": 486.6}
{"bond": "C-C", "radicals_formed": "[c]1cnc[nH]1 + [CH]1CCC1", "bond_dissociation_enthalpy_kj_per_mol": 469.7}
{"bond": "C-H", "radicals_formed": "[CH]1CC(c2cnc[nH]2)C1 + [H] (hydrogen atom)", "bond_dissociation_enthalpy_kj_per_mol": 419.1}
{"bond": "C-H", "radicals_formed": "[CH]1CCC1c1cnc[nH]1 + [H] (hydrogen atom)", "bond_dissociation_enthalpy_kj_per_mol": 418.8}
{"bond": "N-H", "radicals_formed": "C1=NC=C(C2CCC2)[N]1 + [H] (hydrogen atom)", "bond_dissociation_enthalpy_kj_per_mol": 386.6}
{"bond": "C-H", "radicals_formed": "c1ncc([C]2CCC2)[nH]1 + [H] (hydrogen atom)", "bond_dissociation_enthalpy_kj_per_mol": 362.7}